Reaction enthalpies from bond strengths, calculated (isolated molecules, 298.15 K, bond dissociation enthalpies in kJ/mol, ±2 kJ/mol)

CC(C)c1cnn(C)n1 + O -> CC(C)O + Cn1nccn1
Broken: C-C in CC(C)c1cnn(C)n1 456.4, O-H in O 496.4
Formed: C-O in CC(C)O 398.9, C-H in Cn1nccn1 500.9
ΔH = 952.8 - 899.8 = 53.0 kJ/mol